## Bond dissociation enthalpy by substituent (computed, gas phase, 298.15 K, ±0.6 kcal/mol)

substituent	molecule	product	bond dissociation enthalpy (kcal/mol)
isopropyl	CC(C)CC(=O)NCS(C)(=O)=O	CC(C)CC([NH])=O + [CH2]S(C)(=O)=O	99.9
carboxy	CS(=O)(=O)CNC(=O)CC(=O)O	[CH2]S(C)(=O)=O + [NH]C(=O)CC(=O)O	100.5
bromo	CS(=O)(=O)CNC(=O)CBr	[CH2]S(C)(=O)=O + [NH]C(=O)CBr	100.7
acetoxy	CC(=O)OCC(=O)NCS(C)(=O)=O	CC(=O)OCC([NH])=O + [CH2]S(C)(=O)=O	101.0
chloro	CS(=O)(=O)CNC(=O)CCl	[CH2]S(C)(=O)=O + [NH]C(=O)CCl	101.5
nitroamino	CS(=O)(=O)CNC(=O)CN[N+](=O)[O-]	[CH2]S(C)(=O)=O + [NH]C(=O)CN[N+](=O)[O-]	101.6
hydroxymethyl	CS(=O)(=O)CNC(=O)CCO	[CH2]S(C)(=O)=O + [NH]C(=O)CCO	101.9
acetamido	CC(=O)NCC(=O)NCS(C)(=O)=O	CC(=O)NCC([NH])=O + [CH2]S(C)(=O)=O	102.4

substituent	molecule	product	bond dissociation enthalpy (kcal/mol)
ethynyl	C#CCOc1cccc(S)c1	C#C[CH2] + [O]c1cccc(S)c1	52.7
cyano	N#CCOc1cccc(S)c1	[CH2]C#N + [O]c1cccc(S)c1	54.7
formyl	O=CCOc1cccc(S)c1	[CH2]C=O + [O]c1cccc(S)c1	57.5
mercapto	SCOc1cccc(S)c1	[CH2]S + [O]c1cccc(S)c1	60.2
dimethylamino	CN(C)COc1cccc(S)c1	[CH2]N(C)C + [O]c1cccc(S)c1	63.2
carbamoyl	NC(=O)COc1cccc(S)c1	[CH2]C(N)=O + [O]c1cccc(S)c1	63.8
H	COc1cccc(S)c1	[CH3] + [O]c1cccc(S)c1	65.3
acetoxy	CC(=O)OCOc1cccc(S)c1	[CH2]OC(C)=O + [O]c1cccc(S)c1	69.3

substituent	molecule	product	bond dissociation enthalpy (kcal/mol)
propynyl	CC#CC(=N)COC(F)(F)F	CC#C[C]=N + [CH2]OC(F)(F)F	84.2
4-methylphenyl	Cc1ccc(C(=N)COC(F)(F)F)cc1	Cc1ccc([C]=N)cc1 + [CH2]OC(F)(F)F	87.8
methyl	CC(=N)COC(F)(F)F	C[C]=N + [CH2]OC(F)(F)F	87.9
H	N=CCOC(F)(F)F	[CH]=N + [CH2]OC(F)(F)F	87.9
carboxymethyl	N=C(COC(F)(F)F)CC(=O)O	N=[C]CC(=O)O + [CH2]OC(F)(F)F	89.2
2-furyl	N=C(COC(F)(F)F)c1ccco1	N=[C]c1ccco1 + [CH2]OC(F)(F)F	89.3
methoxymethyl	COCC(=N)COC(F)(F)F	COC[C]=N + [CH2]OC(F)(F)F	89.4